**Deprotonation enthalpy by substituent, computed (isolated molecules, 298.15 K, ±0.02 eV)**

substituent: molecule | product | deprotonation enthalpy (eV)
H: O=CCCCC1CC1 | O=C[CH-]CCC1CC1 | 15.750
amino: NC(CC=O)CC1CC1 | NC([CH-]C=O)CC1CC1 | 15.624
vinyl: C=CC(CC=O)CC1CC1 | C=CC([CH-]C=O)CC1CC1 | 15.606
methyl: CC(CC=O)CC1CC1 | CC([CH-]C=O)CC1CC1 | 15.693
2-thienyl: O=CCC(CC1CC1)c1cccs1 | O=C[CH-]C(CC1CC1)c1cccs1 | 15.482